## Computed geometry (gas phase, Å, at the energy minimum)

49
C19H26N2OS
C -2.4630 -2.1761 -0.4939
H 0.4514 1.8690 -1.9708
H 3.9251 4.8588 -3.4729
C -1.0339 -1.1848 1.6838
H 3.4224 -0.7043 -2.2058
H 2.8021 1.9264 -0.7795
C -2.8789 -2.5222 0.8141
C -2.1832 -1.9747 1.9191
H 2.0175 3.1933 -5.2355
H -4.0329 -3.5643 4.2855
H 3.4671 -0.4456 -0.4599
S 0.7703 0.1649 0.2026
C -3.6545 -3.2398 3.3285
C 2.9791 -0.1376 -1.3838
C -2.2061 -0.2959 4.4706
N -2.0115 -1.7392 4.3489
H -5.0670 -4.4538 2.2455
C -0.6441 -0.8723 0.4011
N -3.9196 -3.3968 0.9341
C 3.1654 1.3534 -1.6392
H -3.2148 -0.0652 4.8359
C 2.4002 1.7894 -2.8890
H 4.4027 3.2749 -4.0797
C -2.2641 -2.3923 5.6184
H 4.2275 1.5714 -1.7410
C 0.9570 1.3138 -2.7699
C 3.9042 3.7911 -3.2564
C 1.5041 -0.5043 -1.3394
H 1.3625 -1.5825 -1.2983
H -1.4805 0.1049 5.1768
H -0.4348 -0.8598 2.5227
H 2.0218 3.7896 -2.2411
H -2.0481 -3.4550 5.5396
H -3.2983 -2.2636 5.9650
C -1.3889 -1.3531 -0.7045
C 2.4642 3.3051 -3.1190
H 4.4868 3.6262 -2.3524
H -3.0265 -2.5855 -1.3203
H 1.7976 4.7960 -4.5369
C 1.6679 3.7302 -4.3511
H 0.6011 3.5437 -4.2429
C -4.2528 -3.7442 2.1542
O 0.8502 -0.0833 -2.5122
H 2.8465 1.2917 -3.7590
H -1.0908 -1.0811 -1.7065
H 0.4096 1.4622 -3.6960
H -1.6028 -1.9562 6.3646
H -2.0702 0.1937 3.5124
C -2.6372 -2.3164 3.2334
SMILES: CC(C)[C@H]1CC[C@@H](Sc2ccc3nccc(N(C)C)c3c2)OC1